Electron affinities of radicals, computed (isolated molecules, 298.15 K, ±1.9 kJ/mol)

| radical | anion | electron affinity (kJ/mol) |
| --- | --- | --- |
| CC1NC1[CH]C(=O)O | CC1NC1[CH-]C(=O)O | 181.5 |
| CC1NC1CC([O])=O | CC1NC1CC(=O)[O-] | 357.2 |